Computed enthalpies of homolysis (isolated molecules, 298.15 K, some bonds left out, ±0.02 eV)

N#CCPCB(O)O

bond: radicals formed; enthalpy of homolysis (eV)
B-O: N#CCPC[B]O + hydroxyl radical, [OH]; 6.511
C-C: [C]#N + [CH2]PCB(O)O; 5.049
O-H: N#CCPCB([O])O + hydrogen atom, [H]; 5.017
C-B: [CH2]PCC#N + O[B]O; 4.508
C-H: N#CCP[CH]B(O)O + hydrogen atom, [H]; 4.098
C-H: N#C[CH]PCB(O)O + hydrogen atom, [H]; 3.842
P-H: N#CC[P]CB(O)O + hydrogen atom, [H]; 3.468
C-P: N#CC[PH] + [CH2]B(O)O; 3.191
C-P: [CH2]C#N + OB(O)C[PH]; 2.937

N#CCPCCF

C-C: [C]#N + [CH2]PCCF; 5.050
C-F: [CH2]CPCC#N + fluorine atom, [F]; 4.843
C-H: N#CCPC[CH]F + hydrogen atom, [H]; 4.309
C-H: N#CCP[CH]CF + hydrogen atom, [H]; 4.277
C-H: N#C[CH]PCCF + hydrogen atom, [H]; 3.898
C-C: [CH2]PCC#N + [CH2]F; 3.853
P-H: N#CC[P]CCF + hydrogen atom, [H]; 3.559
C-P: N#CC[PH] + [CH2]CF; 3.260
C-P: [CH2]C#N + FCC[PH]; 2.897

N#CCP[N+](=O)[O-]

C-C: [C]#N + [CH2]P[N+](=O)[O-]; 4.935
C-H: N#C[CH]P[N+](=O)[O-] + hydrogen atom, [H]; 3.981
P-H: N#CC[P][N+](=O)[O-] + hydrogen atom, [H]; 3.507
C-P: [CH2]C#N + O=[N+]([O-])[PH]; 2.838
N-P: N#CC[PH] + O=[N+][O-]; 1.907

N#Cc1ccc(CP)cc1

C-C: [C]#N + PCc1cc[c]cc1; 5.829
C-H: N#Cc1[c]cc(CP)cc1 + hydrogen atom, [H]; 4.960
C-H: N#Cc1c[c]c(CP)cc1 + hydrogen atom, [H]; 4.915
C-C: N#Cc1cc[c]cc1 + [CH2]P; 4.336
C-H: N#Cc1ccc([CH]P)cc1 + hydrogen atom, [H]; 3.754
P-H: N#Cc1ccc(C[PH])cc1 + hydrogen atom, [H]; 3.543
C-P: [CH2]c1ccc(C#N)cc1 + [PH2]; 2.544

N#Cc1ccc(CPB(O)O)cc1

B-O: N#Cc1ccc(CP[B]O)cc1 + hydroxyl radical, [OH]; 6.289
C-C: [C]#N + OB(O)PCc1cc[c]cc1; 5.740
C-H: N#Cc1[c]cc(CPB(O)O)cc1 + hydrogen atom, [H]; 4.913
C-H: N#Cc1c[c]c(CPB(O)O)cc1 + hydrogen atom, [H]; 4.876
O-H: N#Cc1ccc(CPB([O])O)cc1 + hydrogen atom, [H]; 4.291
C-C: N#Cc1cc[c]cc1 + [CH2]PB(O)O; 4.234
C-H: N#Cc1ccc([CH]PB(O)O)cc1 + hydrogen atom, [H]; 3.597
P-H: N#Cc1ccc(C[P]B(O)O)cc1 + hydrogen atom, [H]; 3.561
B-P: N#Cc1ccc(C[PH])cc1 + O[B]O; 3.554
C-P: [CH2]c1ccc(C#N)cc1 + OB(O)[PH]; 2.534

N#Cc1ccc(CPC(=O)O)cc1

C-C: [C]#N + O=C(O)PCc1cc[c]cc1; 5.824
C-H: N#Cc1[c]cc(CPC(=O)O)cc1 + hydrogen atom, [H]; 4.962
C-H: N#Cc1c[c]c(CPC(=O)O)cc1 + hydrogen atom, [H]; 4.906
C-O: N#Cc1ccc(CP[C]=O)cc1 + hydroxyl radical, [OH]; 4.473
C-C: N#Cc1cc[c]cc1 + [CH2]PC(=O)O; 4.385
C-H: N#Cc1ccc([CH]PC(=O)O)cc1 + hydrogen atom, [H]; 3.806
P-H: N#Cc1ccc(C[P]C(=O)O)cc1 + hydrogen atom, [H]; 3.528
C-P: N#Cc1ccc(C[PH])cc1 + O=[C]O; 3.146
C-P: [CH2]c1ccc(C#N)cc1 + O=C(O)[PH]; 2.718

N#Cc1ccc(CPCc2ccccc2)cc1

C-C: [C]#N + [c]1ccc(CPCc2ccccc2)cc1; 5.829
C-H: N#Cc1[c]cc(CPCc2ccccc2)cc1 + hydrogen atom, [H]; 4.956
C-H: N#Cc1c[c]c(CPCc2ccccc2)cc1 + hydrogen atom, [H]; 4.911
C-H: N#Cc1ccc(CPCc2cc[c]cc2)cc1 + hydrogen atom, [H]; 4.904
C-H: N#Cc1ccc(CPCc2c[c]ccc2)cc1 + hydrogen atom, [H]; 4.881
C-H: N#Cc1ccc(CPCc2[c]cccc2)cc1 + hydrogen atom, [H]; 4.868
C-C: N#Cc1cc[c]cc1 + [CH2]PCc1ccccc1; 4.376
C-C: [CH2]PCc1ccc(C#N)cc1 + phenyl radical, [c]1ccccc1; 4.337
C-H: N#Cc1ccc(CP[CH]c2ccccc2)cc1 + hydrogen atom, [H]; 3.747
C-H: N#Cc1ccc([CH]PCc2ccccc2)cc1 + hydrogen atom, [H]; 3.730
P-H: N#Cc1ccc(C[P]Cc2ccccc2)cc1 + hydrogen atom, [H]; 3.512
C-P: N#Cc1ccc(C[PH])cc1 + benzyl radical, [CH2]c1ccccc1; 2.709
C-P: [CH2]c1ccc(C#N)cc1 + [PH]Cc1ccccc1; 2.677

N#Cc1ccc(CPCl)cc1

C-C: [C]#N + ClPCc1cc[c]cc1; 5.807
C-H: N#Cc1[c]cc(CPCl)cc1 + hydrogen atom, [H]; 4.968
C-H: N#Cc1c[c]c(CPCl)cc1 + hydrogen atom, [H]; 4.930
C-C: N#Cc1cc[c]cc1 + [CH2]PCl; 4.372
C-H: N#Cc1ccc([CH]PCl)cc1 + hydrogen atom, [H]; 3.813
Cl-P: N#Cc1ccc(C[PH])cc1 + chlorine atom, [Cl]; 3.574
P-H: N#Cc1ccc(C[P]Cl)cc1 + hydrogen atom, [H]; 3.340
C-P: [CH2]c1ccc(C#N)cc1 + [PH]Cl; 2.533